Computed reaction enthalpies from bond strengths (gas phase, 298.15 K, bond dissociation enthalpies in kJ/mol, from a machine-learned potential, ±2 kJ/mol)

CCC(=O)Cc1ccccc1 + hydrogen ([H][H]) → methane (C) + (2-oxopropyl)benzene (CC(=O)Cc1ccccc1); broken C-C in CCC(=O)Cc1ccccc1 354, H-H in hydrogen ([H][H]) 435; formed C-H in methane (C) 438, C-H in (2-oxopropyl)benzene (CC(=O)Cc1ccccc1) 403; ΔH 789 - 841 = -52 kJ/mol

CCCC(=O)CC#N + bromine (BrBr) → CCC(Br)C(=O)CC#N + hydrogen bromide (Br); broken C-H in CCCC(=O)CC#N 381, Br-Br in bromine (BrBr) 192; formed C-Br in CCC(Br)C(=O)CC#N 251, H-Br in hydrogen bromide (Br) 365; ΔH 573 - 616 = -43 kJ/mol